**Conformers, calculated (isolated molecules, atoms numbered as in the SMILES, hydrogens last, ±0.004 eV)**

**Cc1cccc(NCC(C)C)c1**

conformer: shape | energy above the lowest (eV)
1: C5-C6-N7-C8 24°; C6-N7-C8-C9 63°; N7-C8-C9-C10 -176° | 0.000
2: C5-C6-N7-C8 -162°; C6-N7-C8-C9 176°; N7-C8-C9-C10 -173° | 0.012
3: C5-C6-N7-C8 20°; C6-N7-C8-C9 176°; N7-C8-C9-C10 64° | 0.013
4: C5-C6-N7-C8 165°; C6-N7-C8-C9 90°; N7-C8-C9-C10 -173° | 0.015
5: C5-C6-N7-C8 -16°; C6-N7-C8-C9 90°; N7-C8-C9-C10 -173° | 0.017

**Cc1cccc(NCC(F)(F)F)c1**

1: C5-C6-N7-C8 -163°; C6-N7-C8-C9 79°; N7-C8-C9-F10 -63° | 0.000
2: C5-C6-N7-C8 21°; C6-N7-C8-C9 79°; N7-C8-C9-F10 57° | 0.000
3: C5-C6-N7-C8 22°; C6-N7-C8-C9 78°; N7-C8-C9-F10 56° | 0.001
4: C5-C6-N7-C8 -17°; C6-N7-C8-C9 179°; N7-C8-C9-F10 56° | 0.005
5: C5-C6-N7-C8 -165°; C6-N7-C8-C9 180°; N7-C8-C9-F10 65° | 0.006

**Cc1cccc(NCC2CC2)c1**

1: C5-C6-N7-C8 -163°; C6-N7-C8-C9 174°; N7-C8-C9-C10 -81° | 0.000
2: C5-C6-N7-C8 -19°; C6-N7-C8-C9 -173°; N7-C8-C9-C10 151° | 0.001
3: C5-C6-N7-C8 26°; C6-N7-C8-C9 64°; N7-C8-C9-C10 152° | 0.028
4: C5-C6-N7-C8 -157°; C6-N7-C8-C9 64°; N7-C8-C9-C10 153° | 0.028
5: C5-C6-N7-C8 26°; C6-N7-C8-C9 65°; N7-C8-C9-C10 83° | 0.029

**Cc1cccc(NCCN)c1**

1: C5-C6-N7-C8 20°; C6-N7-C8-C9 172°; N7-C8-C9-N10 -57°; C8-C9-N10-H23 -72° | 0.000
2: C5-C6-N7-C8 162°; C6-N7-C8-C9 -172°; N7-C8-C9-N10 57°; C8-C9-N10-H23 -170° | 0.002
3: C5-C6-N7-C8 -164°; C6-N7-C8-C9 -92°; N7-C8-C9-N10 -62°; C8-C9-N10-H23 178° | 0.063
4: C5-C6-N7-C8 -17°; C6-N7-C8-C9 92°; N7-C8-C9-N10 62°; C8-C9-N10-H23 -178° | 0.063
5: C5-C6-N7-C8 -18°; C6-N7-C8-C9 179°; N7-C8-C9-N10 -64°; C8-C9-N10-H23 49° | 0.079

**Cc1cccc(NCCc2ccccc2)c1**

1: C5-C6-N7-C8 27°; C6-N7-C8-C9 63°; N7-C8-C9-C10 59°; C8-C9-C10-C11 86° | 0.000
2: C5-C6-N7-C8 -155°; C6-N7-C8-C9 63°; N7-C8-C9-C10 59°; C8-C9-C10-C11 -91° | 0.003
3: C5-C6-N7-C8 22°; C6-N7-C8-C9 174°; N7-C8-C9-C10 -60°; C8-C9-C10-C11 104° | 0.028
4: C5-C6-N7-C8 165°; C6-N7-C8-C9 -178°; N7-C8-C9-C10 60°; C8-C9-C10-C11 74° | 0.030
5: C5-C6-N7-C8 -158°; C6-N7-C8-C9 64°; N7-C8-C9-C10 -178°; C8-C9-C10-C11 91° | 0.066

**Cc1cccc(NCCl)c1**

1: C5-C6-N7-C8 -172°; C6-N7-C8-Cl9 68° | 0.000
2: C5-C6-N7-C8 174°; C6-N7-C8-Cl9 -69° | 0.002
3: C5-C6-N7-C8 10°; C6-N7-C8-Cl9 68° | 0.003
4: C5-C6-N7-C8 11°; C6-N7-C8-Cl9 68° | 0.004
5: C5-C6-N7-C8 -21°; C6-N7-C8-Cl9 -171° | 0.219